**Electron affinities of radicals (calculated, isolated molecules, 298.15 K, machine-learned potential, ±1.9 kJ/mol)**

radical	anion	electron affinity (kJ/mol)
N#C[CH]C=CC(F)F	N#C[CH-]C=CC(F)F	234